Conformers, calculated (isolated molecules, atoms numbered as in the SMILES, hydrogens last, ±0.1 kcal/mol)

**O=C(/C=C/C(O)O)CCl**

conformer: shape | ΔE (kcal/mol)
- 1: O1-C2-C3-C4 5°; C3-C4-C5-O6 1°; C4-C5-O6-H13 180°; C4-C5-O7-H14 56°; O1-C2-C8-Cl9 -126° | 0.00
- 2: O1-C2-C3-C4 5°; C3-C4-C5-O6 -139°; C4-C5-O6-H13 -176°; C4-C5-O7-H14 -59°; O1-C2-C8-Cl9 -130° | 0.31
- 3: O1-C2-C3-C4 -176°; C3-C4-C5-O6 1°; C4-C5-O6-H13 -180°; C4-C5-O7-H14 -55°; O1-C2-C8-Cl9 -111° | 0.47
- 4: O1-C2-C3-C4 -2°; C3-C4-C5-O6 128°; C4-C5-O6-H13 -178°; C4-C5-O7-H14 -59°; O1-C2-C8-Cl9 129° | 1.13
- 5: O1-C2-C3-C4 -177°; C3-C4-C5-O6 -131°; C4-C5-O6-H13 179°; C4-C5-O7-H14 56°; O1-C2-C8-Cl9 -111° | 1.21

**O=C(/C=C\C(O)O)CCl**

- 1: O1-C2-C3-C4 16°; C3-C4-C5-O6 -75°; C4-C5-O6-H13 76°; C4-C5-O7-H14 172°; O1-C2-C8-Cl9 -134°; hydrogen bond O6-H···O1 2.04 Å | 0.00
- 2: O1-C2-C3-C4 -31°; C3-C4-C5-O6 62°; C4-C5-O6-H13 -57°; C4-C5-O7-H14 177°; O1-C2-C8-Cl9 -120°; hydrogen bond O6-H···O1 1.84 Å | 0.52
- 3: O1-C2-C3-C4 4°; C3-C4-C5-O6 -103°; C4-C5-O6-H13 -59°; C4-C5-O7-H14 -174°; O1-C2-C8-Cl9 -128° | 2.16
- 4: O1-C2-C3-C4 5°; C3-C4-C5-O6 -132°; C4-C5-O6-H13 174°; C4-C5-O7-H14 59°; O1-C2-C8-Cl9 125° | 2.20

**O=C(/C=C/C(O)O)CF**

- 1: O1-C2-C3-C4 0°; C3-C4-C5-O6 0°; C4-C5-O6-H13 -179°; C4-C5-O7-H14 -56°; O1-C2-C8-F9 180° | 0.00
- 2: O1-C2-C3-C4 5°; C3-C4-C5-O6 -13°; C4-C5-O6-H13 -60°; C4-C5-O7-H14 -176°; O1-C2-C8-F9 -176° | 0.28
- 3: O1-C2-C3-C4 -5°; C3-C4-C5-O6 -112°; C4-C5-O6-H13 -58°; C4-C5-O7-H14 -178°; O1-C2-C8-F9 -178° | 0.91
- 4: O1-C2-C3-C4 0°; C3-C4-C5-O6 -124°; C4-C5-O6-H13 55°; C4-C5-O7-H14 180°; O1-C2-C8-F9 0° | 1.22
- 5: O1-C2-C3-C4 166°; C3-C4-C5-O6 14°; C4-C5-O6-H13 60°; C4-C5-O7-H14 175°; O1-C2-C8-F9 145° | 1.24

**O=C(/C=C\C(O)O)CF**

- 1: O1-C2-C3-C4 15°; C3-C4-C5-O6 168°; C4-C5-O6-H13 171°; C4-C5-O7-H14 77°; O1-C2-C8-F9 -179°; hydrogen bond O7-H···O1 2.03 Å | 0.00
- 2: O1-C2-C3-C4 29°; C3-C4-C5-O6 -63°; C4-C5-O6-H13 57°; C4-C5-O7-H14 -177°; O1-C2-C8-F9 177°; hydrogen bond O6-H···O1 1.83 Å | 0.48
- 3: O1-C2-C3-C4 -30°; C3-C4-C5-O6 -62°; C4-C5-O6-H13 175°; C4-C5-O7-H14 -57°; O1-C2-C8-F9 -3°; hydrogen bond O7-H···O1 1.83 Å | 1.80

**O=C(/C=C/C(O)O)OC(F)(F)F**

- 1: O1-C2-C3-C4 0°; C3-C4-C5-O6 -2°; C4-C5-O6-H16 178°; C4-C5-O7-H17 57°; O1-C2-O8-C9 0° | 0.00
- 2: O1-C2-C3-C4 180°; C3-C4-C5-O6 3°; C4-C5-O6-H16 -178°; C4-C5-O7-H17 -58°; O1-C2-O8-C9 0° | 0.31
- 3: O1-C2-C3-C4 3°; C3-C4-C5-O6 -137°; C4-C5-O6-H16 -174°; C4-C5-O7-H17 -63°; O1-C2-O8-C9 0° | 0.46

**O=C(/C=C\C(O)O)OC(F)(F)F**

- 1: O1-C2-C3-C4 11°; C3-C4-C5-O6 169°; C4-C5-O6-H16 173°; C4-C5-O7-H17 80°; O1-C2-O8-C9 1°; hydrogen bond O7-H···O1 2.10 Å | 0.00
- 2: O1-C2-C3-C4 -22°; C3-C4-C5-O6 -65°; C4-C5-O6-H16 180°; C4-C5-O7-H17 -59°; O1-C2-O8-C9 0°; hydrogen bond O7-H···O1 1.87 Å | 0.77
- 3: O1-C2-C3-C4 -1°; C3-C4-C5-O6 -109°; C4-C5-O6-H16 -61°; C4-C5-O7-H17 -173°; O1-C2-O8-C9 0° | 1.24